Computed reaction enthalpies from bond strengths (gas phase, 298.15 K, bond dissociation enthalpies in kJ/mol, machine-learned potential, ±2 kJ/mol):

FC(F)c1ccoc1 + chlorine, ClCl -> FC(F)c1ccoc1Cl + hydrogen chloride, Cl
Broken: C-H in FC(F)c1ccoc1 507.4, Cl-Cl in chlorine, ClCl 242.0
Formed: C-Cl in FC(F)c1ccoc1Cl 428.6, H-Cl in hydrogen chloride, Cl 431.1
ΔH = 749.4 - 859.7 = -110.3 kJ/mol

FC(F)c1cnccn1 + hydrogen sulfide, S -> FC(F)S + c1cnccn1
Broken: C-C in FC(F)c1cnccn1 420.4, S-H in hydrogen sulfide, S 380.5
Formed: C-S in FC(F)S 316.5, C-H in c1cnccn1 449.7
ΔH = 800.9 - 766.2 = 34.7 kJ/mol

FC(F)c1cncnn1 + ammonia, N -> NC(F)F + c1cnncn1
Broken: C-C in FC(F)c1cncnn1 424.3, N-H in ammonia, N 448.6
Formed: C-N in NC(F)F 418.8, C-H in c1cnncn1 456.2
ΔH = 872.9 - 875.0 = -2.1 kJ/mol